Reaction thermochemistry, calculated (isolated molecules, 298.15 K, machine-learned potential, ±0.03 eV)

reaction: heat of reaction (eV), ΔG (eV)
CC(=O)OCN=CCO + C (methane) ⇌ CC (ethane) + O=COCN=CCO: 0.459, 0.454
CC(=O)OCN=CCO + ClCl (chlorine) ⇌ O=C(CCl)OCN=CCO + Cl (hydrogen chloride): -0.985, -0.947
CC(=O)OCN=CCO + ClCl (chlorine) ⇌ CC(=O)OCN=CC(O)Cl + Cl (hydrogen chloride): -1.403, -1.369
CC(=O)OCN=CCO + [H][H] (hydrogen) ⇌ CC(=O)OCNCCO: -1.003, -0.629
CC(=O)OCN=CCS + ClCl (chlorine) ⇌ CC(=O)OCN=CC(S)Cl + Cl (hydrogen chloride): -1.115, -1.067
CC(=O)OCN=CCS + [H][H] (hydrogen) ⇌ CC(=O)OCNCCS: -1.089, -0.689
CC(=O)OCN=CCS + C (methane) ⇌ CC (ethane) + O=COCN=CCS: 0.452, 0.451
CC(=O)OCN=CCS + O (water) ⇌ CC(=O)O (acetic acid) + OCN=CCS: 0.119, 0.051
CC(C)(C)CC=NCF + ClCl (chlorine) ⇌ CC(C)(C)CC=NC(F)Cl + Cl (hydrogen chloride): -1.281, -1.245
CC(C)(C)CC=NCF + C (methane) ⇌ C=NCF + CCC(C)(C)C: 0.375, 0.297
CC(C)(C)CC=NCF + [H][H] (hydrogen) ⇌ CC(C)(C)CCNCF: -0.948, -0.567
CC(C)(C)CC=NCF + C (methane) ⇌ CC (ethane) + CC(C)CC=NCF: 0.206, 0.143